Reaction enthalpies from bond strengths, calculated (gas phase, 298.15 K, bond dissociation enthalpies in kJ/mol, ±2 kJ/mol)

CCCCNC(C)=O + N -> CC(=O)NCCC(C)N + [H][H]; broken C-H in CCCCNC(C)=O 413, N-H in N 449; formed C-N in CC(=O)NCCC(C)N 370, H-H in [H][H] 435; ΔH 862 - 805 = 57 kJ/mol

CCCOOC + BrBr -> COOCCBr + CBr; broken C-C in CCCOOC 379, Br-Br in BrBr 192; formed C-Br in COOCCBr 300, C-Br in CBr 294; ΔH 571 - 594 = -23 kJ/mol